# Electron affinities of radicals (computed, isolated molecules, 298.15 K, ±0.5 kcal/mol)

radical	anion	electron affinity (kcal/mol)
[NH]C1CCCC(C(N)=O)N1	[NH-]C1CCCC(C(N)=O)N1	32.6
NC(=O)C1CCCC(N)[N]1	NC(=O)C1CCCC(N)[N-]1	37.1
CSCO[CH]S(C)(=O)=O	CSCO[CH-]S(C)(=O)=O	46.0
N#CCC(=O)[C](O)C1CO1	N#CCC(=O)[C-](O)C1CO1	49.2
[CH2]C(=O)NC=CCCl	[CH2-]C(=O)NC=CCCl	50.5
[CH2]C(=O)C=CCl	[CH2-]C(=O)C=CCl	52.7
[CH2]S(=O)(=O)COCSC	[CH2-]S(=O)(=O)COCSC	56.6
O=C1[CH]C(O)CN1Cl	O=C1[CH-]C(O)CN1Cl	57.3
CC(=O)[N]C=CCCl	CC(=O)[N-]C=CCCl	64.2
OC([S])CF	OC([S-])CF	64.5
[O]C1CC(=O)N(Cl)C1	O=C1CC([O-])CN1Cl	64.6
[NH]C(=O)C1CCCC(N)N1	[NH-]C(=O)C1CCCC(N)N1	70.5
[C]#Cc1cccc2cc(C)[nH]c12	[C-]#Cc1cccc2cc(C)[nH]c12	72.4
N#CCC(=O)C([O])C1CO1	N#CCC(=O)C([O-])C1CO1	74.8
N#C[CH]C(=O)C(O)C1CO1	N#C[CH-]C(=O)C(O)C1CO1	76.2
[O]c1ccncc1C=O	O=Cc1cnccc1[O-]	82.9